Isomers, calculated (gas phase, 298.15 K)

C7H11NO2 (±0.2 kcal/mol)

isomer: relative enthalpy (kcal/mol)
- C=C/C=N/C(=O)CCOC: 0.0
- C=C/C=N\C(=O)CCOC: 1.0

C11H15N3O4S (±0.8 kcal/mol)

- O=C(CCCC(=O)c1nnon1)OC1CCSCC1: 0.0
- CCOc1nonc1C(=O)N[C@@H]1COC[C@@H]2SC[C@@H]21: 21.8

C10H14S (±0.2 kcal/mol)

- CS[C@H]1C=C[C@H](C2CC2)C=C1: 0.0
- CS[C@H]1C=C[C@@H](C2CC2)C=C1: 0.1

C16H23NO4S (±0.9 kcal/mol)

- CO[C@@H]1CCCC[C@@H]1[C@H](NC(=O)c1ccccc1)S(C)(=O)=O: 0.0
- CO[C@@H]1CO[C@@H](CO)[C@H](Sc2ccccc2)[C@H](CNC=O)C1: 24.6
- C#C[C@@]1(OC)C[C@@H](S(=O)(=O)[C@@H]2CC[C@H]3CCC[C@H]32)N[C@@H]1C=O: 71.8

C5H11N3O (±0.4 kcal/mol)

- CC(=O)[C@@H]1CN[C@@H](N)N1: 0.0
- C1N[C@@H]2NCOC[C@@H]2N1: 15.1
- N[C@@H]1NCC[C@H]1/C=N/O: 36.4

C18H20N2O2 (±0.9 kcal/mol)

- NC(=O)C1(C(=O)Nc2cccc3ccccc23)CCCCC1: 0.0
- NC[C@@]1(C(=O)Nc2ccccc2)CC[C@@H](O)c2ccccc21: 24.6
- O=C(Cc1cncc2ccccc12)O[C@@H]1C[C@H]2CCN[C@H]2C1: 31.1
- COc1cc(Oc2cc3cc[nH]c3cn2)ccc1C(C)(C)C: 53.5
- CN(C)c1ccc(N(C)[C@@H]2Cc3cccc(C(=O)O)c32)cc1: 66.7

C8H18OSi (±0.2 kcal/mol)

- C[C@@H]1OCC[C@H]1[Si](C)(C)C: 0.0
- C[C@@H]1OCC[C@@H]1[Si](C)(C)C: 1.4

C15H14N4 (±0.8 kcal/mol)

- c1ccc2c(CCCc3ccncn3)ncnc2c1: 0.0
- c1cc2c(Cc3cn[nH]n3)cc3c(c2cn1)CCC3: 14.6
- C=Cc1ccc2cc(CCc3cnn[nH]3)ncc2c1: 28.3
- C=C[C@@H](c1ncccn1)c1ccccc1CNC#N: 32.4
- c1ccc2c3c(nc(CNc4cc[nH]c4)c2c1)NC3: 43.2
- C#Cc1cc(/C=N/[C@@H](N)c2cccc(C)c2)cnn1: 80.5